Calculated enthalpies of isomers (isolated molecules, 298.15 K)

C6H16N2O (±1.7 kJ/mol)

isomer: enthalpy above the lowest of these (kJ/mol)
CC(C)[C@](N)(O)CCN: 0.0
CCC[C@](N)(O)N(C)C: 43.6
CN(C)[C@H](N)CCCO: 82.1
CN(C)C[C@H](N)CCO: 85.9
CN(C)C[C@H](CN)CO: 92.9

C10H14O3 (±1 kJ/mol)

CC(=O)O[C@@H]1C=C[C@H](CCO)C=C1: 0.0
CC(=O)O[C@@H]1C=C[C@@H](CCO)C=C1: 2.3

C13H19N3O (±1.1 kJ/mol)

C[C@H]1CC[C@H](O)N[C@@]1(C)/C=C/c1cccnn1: 0.0
C[C@H]1CC[C@H](O)N[C@]1(C)/C=C/c1cccnn1: 1.0
C[C@H]1CC[C@H](O)N[C@@]1(C)/C=C\c1cccnn1: 8.7
C[C@H]1CC[C@H](O)N[C@]1(C)/C=C\c1cccnn1: 19.3

C7H10O4 (±0.9 kJ/mol)

COC(=O)/C=C\CC(=O)OC: 0.0
COC(=O)/C=C/CC(=O)OC: 1.5

C5H7NO3 (±0.8 kJ/mol)

O=CC[C@H](N=O)[C@H]1CO1: 0.0
O=CC[C@H](N=O)[C@@H]1CO1: 4.5

C6H7BrN2 (±1.7 kJ/mol)

CCc1ccnc(Br)n1: 0.0
NCc1cccc(Br)n1: 7.7
NCc1ncccc1Br: 14.8
N#CCC[C@H](Br)CC#N: 27.5
CCc1ccc(Br)nn1: 96.9
Brc1cc(C2CC2)[nH]n1: 134.5

C7H12O2S (±0.8 kJ/mol)

C=C(CO/C=C/SC)OC: 0.0
C=C(CO/C=C\SC)OC: 1.1

C15H23N5OS3 (±4 kJ/mol)

Nc1ccnc(S[C@]2(N)[C@H](NC(=O)C3CCCCC3)CS[C@H]2S)n1: 0.0
CSc1nnnn1C(=O)N[C@H]1SCC[C@H]2[C@H]1CC[C@@H]1CCCS[C@@H]12: 160.0